Relaxed molecules, computed positions (pm). Atoms in the order of the SMILES, hydrogens last

C1: at (-142.6, -111.9, -290.8)
C2: at (-109.9, -4.1, -246.5)
C3: at (-71.0, 125.4, -203.5)
C4: at (-44.2, 169.7, -77.9)
N5: at (-50.1, 108.8, 43.6)
C6: at (9.7, 175.1, 157.6)
C7: at (-77.1, -32.8, 61.6)
C8: at (48.3, -114.4, 81.3)
C9: at (65.0, -187.7, 191.6)
C10: at (150.3, -107.6, -28.2)
H11: at (-171.8, -206.9, -328.2)
H12: at (-62.3, 199.9, -281.3)
H13: at (-15.2, 273.8, -70.4)
H14: at (10.2, 282.5, 141.2)
H15: at (112.2, 141.5, 175.7)
H16: at (-49.0, 153.7, 246.9)
H17: at (-141.6, -44.0, 149.0)
H18: at (-131.7, -68.2, -25.4)
H19: at (153.5, -248.2, 206.1)
H20: at (-10.4, -189.9, 269.2)
H21: at (107.3, -141.4, -122.6)
H22: at (237.2, -168.6, -4.6)
H23: at (183.1, -4.8, -44.2)

Bonds of each atom but hydrogen, with their lengths:
C1: C2 121.0, H11 106.2
C2: C1 121.0, C3 141.9
C3: C2 141.9, C4 135.9, H12 108.1
C4: C3 135.9, N5 136.0, H13 108.3
N5: C4 136.0, C6 144.8, C7 145.3
C6: N5 144.8, H14 108.6, H15 109.4, H16 109.0
C7: N5 145.3, C8 150.9, H17 109.2, H18 108.6
C8: C7 150.9, C9 133.5, C10 149.8
C9: C8 133.5, H19 108.2, H20 108.2
C10: C8 149.8, H21 109.1, H22 108.8, H23 109.1

Double bonds: C3=C4, C8=C9
Triple bond: C1#C2

C3=C4 Z: C2 and N5 on the same side

SMILES: C#C/C=C\N(C)CC(=C)C

---

C1: at (140.3, -293.3, 100.1)
C2: at (183.0, -169.6, 75.5)
C3: at (143.7, -88.2, -43.5)
C4: at (68.2, 39.6, -4.5)
C5: at (44.4, 127.9, -126.1)
O6: at (168.8, 165.8, -180.6)
C7: at (152.5, 247.1, -294.4)
C8: at (-63.1, 11.0, 64.2)
C9: at (-89.5, 62.7, 190.9)
C10: at (-210.7, 38.0, 254.6)
C11: at (-307.8, -39.2, 191.9)
C12: at (-282.7, -91.4, 65.3)
C13: at (-161.4, -66.5, 2.3)
H14: at (171.7, -347.4, 188.3)
H15: at (72.4, -343.5, 32.4)
H16: at (250.2, -122.0, 146.3)
H17: at (82.0, -148.4, -110.5)
H18: at (232.6, -58.3, -99.3)
H19: at (131.0, 96.6, 64.6)
H20: at (-12.7, 217.0, -96.9)
H21: at (-14.7, 73.7, -201.2)
H22: at (97.0, 338.2, -270.2)
H23: at (251.6, 273.8, -329.9)
H24: at (99.0, 193.7, -373.6)
H25: at (-14.1, 122.5, 240.3)
H26: at (-229.0, 78.6, 353.0)
H27: at (-401.9, -58.8, 241.1)
H28: at (-357.6, -151.6, 15.8)
H29: at (-143.2, -108.2, -95.8)

Bonds of each atom but hydrogen, with their lengths:
C1: C2 133.2, H14 108.1, H15 108.2
C2: C1 133.2, C3 149.4, H16 108.6
C3: C2 149.4, C4 153.5, H17 109.2, H18 109.1
C4: C3 153.5, C5 152.2, C8 150.9, H19 109.4
C5: C4 152.2, O6 141.0, H20 109.8, H21 109.9
O6: C5 141.0, C7 140.8
C7: O6 140.8, H22 109.4, H23 108.6, H24 109.5
C8: C4 150.9, C9 139.4, C13 139.6
C9: C8 139.4, C10 139.1, H25 108.2
C10: C9 139.1, C11 139.0, H26 108.0
C11: C10 139.0, C12 139.2, H27 108.0
C12: C11 139.2, C13 138.9, H28 108.1
C13: C8 139.6, C12 138.9, H29 108.1

Double bond: C1=C2
Aromatic bonds: C8:C9, C8:C13, C9:C10, C10:C11, C11:C12, C12:C13

C4 [C@@H]: H19, C5, C8 clockwise seen from C3

SMILES: C=CC[C@@H](COC)c1ccccc1